**Conformers, calculated (isolated molecules, atoms numbered as in the SMILES, hydrogens last, ±0.4 kJ/mol)**

C=C(CO)N(C(C)=O)c1cc(C(=O)O)nnn1

| conformer | shape | relative energy (kJ/mol) |
| --- | --- | --- |
| 1 | C1-C2-C3-O4 -134°; C2-C3-O4-H22 42°; C1-C2-N5-C6 -96°; C2-N5-C6-C7 8°; C2-N5-C9-C10 -161°; hydrogen bond O4-H···N17 2.07 Å; hydrogen bond O14-H···N15 2.00 Å | 0.00 |
| 2 | C1-C2-C3-O4 123°; C2-C3-O4-H22 160°; C1-C2-N5-C6 -76°; C2-N5-C6-C7 -5°; C2-N5-C9-C10 172°; hydrogen bond O14-H···N15 1.99 Å | 0.79 |
| 3 | C1-C2-C3-O4 -119°; C2-C3-O4-H22 -166°; C1-C2-N5-C6 -115°; C2-N5-C6-C7 -168°; C2-N5-C9-C10 29°; hydrogen bond O14-H···N15 2.00 Å | 5.51 |
| 4 | C1-C2-C3-O4 -73°; C2-C3-O4-H22 -58°; C1-C2-N5-C6 128°; C2-N5-C6-C7 170°; C2-N5-C9-C10 -38°; hydrogen bond O4-H···O8 2.02 Å; hydrogen bond O14-H···N15 2.02 Å | 5.97 |
| 5 | C1-C2-C3-O4 -58°; C2-C3-O4-H22 -56°; C1-C2-N5-C6 -76°; C2-N5-C6-C7 -5°; C2-N5-C9-C10 -176°; hydrogen bond O4-H···N17 2.23 Å | 12.46 |

COc1nc(NN(C(=O)O)/C(Cl)=C/OC(C)C)oc1F

| conformer | shape | relative energy (kJ/mol) |
| --- | --- | --- |
| 1 | C1-O2-C3-N4 29°; N4-C5-N6-N7 -133°; C5-N6-N7-C8 -135°; N6-N7-C8-O9 -169°; N7-C8-O10-H25 -4° | 0.00 |
| 2 | C1-O2-C3-N4 -40°; N4-C5-N6-N7 -136°; C5-N6-N7-C8 -138°; N6-N7-C8-O9 -167°; N7-C8-O10-H25 -4° | 0.16 |
| 3 | C1-O2-C3-N4 -52°; N4-C5-N6-N7 -22°; C5-N6-N7-C8 119°; N6-N7-C8-O9 174°; N7-C8-O10-H25 -178° | 0.46 |
| 4 | C1-O2-C3-N4 -17°; N4-C5-N6-N7 -138°; C5-N6-N7-C8 -134°; N6-N7-C8-O9 -171°; N7-C8-O10-H25 178° | 1.61 |
| 5 | C1-O2-C3-N4 -45°; N4-C5-N6-N7 22°; C5-N6-N7-C8 -123°; N6-N7-C8-O9 -172°; N7-C8-O10-H25 178° | 6.15 |

COc1nc(NN(C(=O)O)/C(Cl)=C\OC(C)C)oc1F

| conformer | shape | relative energy (kJ/mol) |
| --- | --- | --- |
| 1 | C1-O2-C3-N4 48°; N4-C5-N6-N7 115°; C5-N6-N7-C8 129°; N6-N7-C8-O9 171°; N7-C8-O10-H25 3° | 0.00 |
| 2 | C1-O2-C3-N4 -47°; N4-C5-N6-N7 149°; C5-N6-N7-C8 -62°; N6-N7-C8-O9 -1°; N7-C8-O10-H25 -178° | 2.79 |
| 3 | C1-O2-C3-N4 178°; N4-C5-N6-N7 -127°; C5-N6-N7-C8 -131°; N6-N7-C8-O9 -171°; N7-C8-O10-H25 -1° | 6.28 |
| 4 | C1-O2-C3-N4 179°; N4-C5-N6-N7 -130°; C5-N6-N7-C8 -116°; N6-N7-C8-O9 179°; N7-C8-O10-H25 0° | 7.65 |
| 5 | C1-O2-C3-N4 -45°; N4-C5-N6-N7 -21°; C5-N6-N7-C8 -68°; N6-N7-C8-O9 -5°; N7-C8-O10-H25 -179° | 9.61 |

CC(C)CC(=O)Nc1ccccc1

| conformer | shape | relative energy (kJ/mol) |
| --- | --- | --- |
| 1 | C1-C2-C4-C5 174°; C2-C4-C5-O6 -53°; C4-C5-N7-C8 -179°; C5-N7-C8-C9 2° | 0.00 |
| 2 | C1-C2-C4-C5 -179°; C2-C4-C5-O6 114°; C4-C5-N7-C8 177°; C5-N7-C8-C9 -174° | 3.47 |
| 3 | C1-C2-C4-C5 -62°; C2-C4-C5-O6 -80°; C4-C5-N7-C8 -177°; C5-N7-C8-C9 -5° | 4.85 |
| 4 | C1-C2-C4-C5 -65°; C2-C4-C5-O6 -83°; C4-C5-N7-C8 -176°; C5-N7-C8-C9 -8° | 5.00 |

C#COC(=O)c1nc([Si](C)(C)C)c(F)c2c1OCC2

| conformer | shape | relative energy (kJ/mol) |
| --- | --- | --- |
| 1 | C2-O3-C4-O5 0°; O3-C4-C6-N7 1°; N7-C8-Si9-C10 -119° | 0.00 |
| 2 | C2-O3-C4-O5 0°; O3-C4-C6-N7 -1°; N7-C8-Si9-C10 -86° | 2.06 |
| 3 | C2-O3-C4-O5 0°; O3-C4-C6-N7 -177°; N7-C8-Si9-C10 -1° | 3.73 |
| 4 | C2-O3-C4-O5 -154°; O3-C4-C6-N7 35°; N7-C8-Si9-C10 -118° | 15.82 |

O=CC[C@H](CF)CCF

| conformer | shape | relative energy (kJ/mol) |
| --- | --- | --- |
| 1 | O1-C2-C3-C4 3°; C2-C3-C4-C5 -165°; C3-C4-C5-F6 -58°; C3-C4-C7-C8 -150°; C4-C7-C8-F9 -61° | 0.00 |
| 2 | O1-C2-C3-C4 1°; C2-C3-C4-C5 67°; C3-C4-C5-F6 58°; C3-C4-C7-C8 -48°; C4-C7-C8-F9 -54° | 0.49 |
| 3 | O1-C2-C3-C4 -6°; C2-C3-C4-C5 -70°; C3-C4-C5-F6 -61°; C3-C4-C7-C8 -167°; C4-C7-C8-F9 -71° | 3.18 |
| 4 | O1-C2-C3-C4 -111°; C2-C3-C4-C5 -174°; C3-C4-C5-F6 65°; C3-C4-C7-C8 51°; C4-C7-C8-F9 60° | 3.78 |
| 5 | O1-C2-C3-C4 2°; C2-C3-C4-C5 62°; C3-C4-C5-F6 52°; C3-C4-C7-C8 -172°; C4-C7-C8-F9 56° | 3.79 |